Reaction thermochemistry, computed (isolated molecules, 298.15 K, from a machine-learned potential, ±0.03 eV):

reaction: heat of reaction (eV)
C[Si](C)(C)C1COC(=O)C1Cc1ccccc1 + O[N+](=O)[O-] (nitric acid) = C[Si](C)(C)C1COC(=O)C1Cc1ccc([N+](=O)[O-])cc1 + O (water): -1.339
C[Si](C)(C)C1COC(=O)C1Cc1ccccc1 + ClCl (chlorine) = C[Si](C)(C)C1COC(=O)C1Cc1ccccc1Cl + Cl (hydrogen chloride): -1.284
C[Si](C)(C)C1COC(=O)C1Cc1ccccc1 + C (methane) = CC1C(=O)OCC1[Si](C)(C)C + Cc1ccccc1 (toluene): 0.173
C[Si](C)(C)C1COC(=O)C1Cc1ccccc1 + ClCl (chlorine) = C[Si](C)(C)C1COC(=O)C1Cc1ccc(Cl)cc1 + Cl (hydrogen chloride): -1.281
N#CC1C(=O)OCC1F + O (water) = NC(=O)C1C(=O)OCC1F: -1.119
N#CC1C(=O)OCC1F + ClCl (chlorine) = N#CC1C(=O)OCC1(F)Cl + Cl (hydrogen chloride): -1.176
N#CC1C(=O)OCC1F + C (methane) = C#N (hydrogen cyanide) + CC1C(=O)OCC1F: 0.059
N#CC1C(=O)OCC1F + ClCl (chlorine) = N#CC1C(=O)OC(Cl)C1F + Cl (hydrogen chloride): -1.228
N#CC1CCOC1=O + ClCl (chlorine) = N#CC1C(=O)OCC1Cl + Cl (hydrogen chloride): -1.155
N#CC1CCOC1=O + C (methane) = C#N (hydrogen cyanide) + CC1CCOC1=O: 0.133
N#CC1CCOC1=O + O (water) = NC(=O)C1CCOC1=O: -1.076
N#CC1CCOC1=O + ClCl (chlorine) = N#CC1(Cl)CCOC1=O + Cl (hydrogen chloride): -0.989
N#CC1COC(=O)C1 + ClCl (chlorine) = N#CC1COC(=O)C1Cl + Cl (hydrogen chloride): -1.016
N#CC1COC(=O)C1 + O (water) = NC(=O)C1COC(=O)C1: -0.861
N#CC1COC(=O)C1 + ClCl (chlorine) = N#CC1CC(=O)OC1Cl + Cl (hydrogen chloride): -1.269
N#CC1COC(=O)C1 + C (methane) = C#N (hydrogen cyanide) + CC1COC(=O)C1: 0.236